**Bond lengths and angles (computed, gas phase, atoms numbered as in the SMILES, hydrogens last)**

**FC(F)C1NCCCN1**

bond: length (Å)
F1-C2: 1.360
C2-F3: 1.360
C2-C4: 1.509
C4-N5: 1.449
N5-C6: 1.461
C6-C7: 1.518
C7-C8: 1.518
C8-N9: 1.461
N9-C4: 1.449

angle: value (degrees)
F1-C2-F3: 107.0
F1-C2-C4: 109.6
F3-C2-C4: 109.6
C2-C4-N5: 108.0
C2-C4-N9: 108.0
N5-C4-N9: 109.3
C4-N5-C6: 111.5
N5-C6-C7: 108.9
C6-C7-C8: 109.2
C7-C8-N9: 108.9
C8-N9-C4: 111.5

**FC(F)[C@@H]1NCCCS1**

bond: length (Å)
F1-C2: 1.353
C2-F3: 1.359
C2-C4: 1.513
C4-N5: 1.440
N5-C6: 1.460
C6-C7: 1.525
C7-C8: 1.521
C8-S9: 1.812
S9-C4: 1.831

angle: value (degrees)
F1-C2-F3: 107.4
F1-C2-C4: 110.9
F3-C2-C4: 110.2
C2-C4-N5: 108.2
C2-C4-S9: 110.3
N5-C4-S9: 115.1
C4-N5-C6: 113.0
N5-C6-C7: 114.5
C6-C7-C8: 111.9
C7-C8-S9: 112.5
C8-S9-C4: 94.9

**FC(F)[C@@H]1NCN[C@H](/N=N/c2ccccc2)[C@@H]1NC[C@H]1CCCN1**

bond: length (Å)
F1-C2: 1.361
C2-F3: 1.361
C2-C4: 1.511
C4-N5: 1.454
N5-C6: 1.458
C6-N7: 1.458
N7-C8: 1.450
C8-N9: 1.464
N9=N10: 1.244
N10-C11: 1.429
C11:C12: 1.390
C12:C13: 1.390
C13:C14: 1.389
C14:C15: 1.395
C15:C16: 1.386
C8-C17: 1.541
C17-N18: 1.461
N18-C19: 1.463
C19-C20: 1.521
C20-C21: 1.543
C21-C22: 1.535
C22-C23: 1.520
C23-N24: 1.462
C17-C4: 1.540
N24-C20: 1.469
C16:C11: 1.395

angle: value (degrees)
F1-C2-F3: 107.0
F1-C2-C4: 111.7
F3-C2-C4: 110.3
C2-C4-N5: 108.1
C2-C4-C17: 116.5
N5-C4-C17: 112.4
C4-N5-C6: 110.3
N5-C6-N7: 116.0
C6-N7-C8: 110.8
N7-C8-N9: 107.4
N7-C8-C17: 113.8
N9-C8-C17: 108.3
C8-N9-N10: 111.8
N9-N10-C11: 114.6

**FC(F)[C@@H]1NCO[C@@H]2CSCCCC[C@@H]21**

bond: length (Å)
F1-C2: 1.365
C2-F3: 1.357
C2-C4: 1.508
C4-N5: 1.454
N5-C6: 1.452
C6-O7: 1.401
O7-C8: 1.420
C8-C9: 1.523
C9-S10: 1.815
S10-C11: 1.810
C11-C12: 1.521
C12-C13: 1.525
C13-C14: 1.542
C14-C15: 1.533
C15-C4: 1.534
C15-C8: 1.532

angle: value (degrees)
F1-C2-F3: 107.1
F1-C2-C4: 108.9
F3-C2-C4: 109.9
C2-C4-N5: 108.8
C2-C4-C15: 113.8
N5-C4-C15: 108.8
C4-N5-C6: 109.7
N5-C6-O7: 110.6
C6-O7-C8: 111.7
O7-C8-C9: 106.9
O7-C8-C15: 110.5
C9-C8-C15: 117.9
C8-C9-S10: 117.7
C9-S10-C11: 103.3

**FC(F)[C@@H]1NCO[C@@H]2CSCCCC[C@H]21**

bond: length (Å)
F1-C2: 1.364
C2-F3: 1.358
C2-C4: 1.512
C4-N5: 1.461
N5-C6: 1.437
C6-O7: 1.415
O7-C8: 1.419
C8-C9: 1.525
C9-S10: 1.806
S10-C11: 1.819
C11-C12: 1.532
C12-C13: 1.531
C13-C14: 1.527
C14-C15: 1.536
C15-C4: 1.534
C15-C8: 1.529

angle: value (degrees)
F1-C2-F3: 106.9
F1-C2-C4: 110.1
F3-C2-C4: 111.8
C2-C4-N5: 106.2
C2-C4-C15: 115.0
N5-C4-C15: 112.0
C4-N5-C6: 110.7
N5-C6-O7: 113.8
C6-O7-C8: 111.1
O7-C8-C9: 106.7
O7-C8-C15: 111.4
C9-C8-C15: 114.3
C8-C9-S10: 117.2
C9-S10-C11: 104.0

**FC(F)[C@@H]1NCO[C@H]2CSCCCC[C@@H]21**

bond: length (Å)
F1-C2: 1.363
C2-F3: 1.363
C2-C4: 1.522
C4-N5: 1.466
N5-C6: 1.441
C6-O7: 1.414
O7-C8: 1.422
C8-C9: 1.525
C9-S10: 1.808
S10-C11: 1.820
C11-C12: 1.533
C12-C13: 1.532
C13-C14: 1.526
C14-C15: 1.535
C15-C4: 1.541
C15-C8: 1.528

angle: value (degrees)
F1-C2-F3: 106.4
F1-C2-C4: 112.5
F3-C2-C4: 110.6
C2-C4-N5: 108.0
C2-C4-C15: 117.0
N5-C4-C15: 111.8
C4-N5-C6: 112.5
N5-C6-O7: 113.9
C6-O7-C8: 110.8
O7-C8-C9: 106.6
O7-C8-C15: 110.3
C9-C8-C15: 113.3
C8-C9-S10: 117.4
C9-S10-C11: 104.4